Computed bond lengths and angles of C=C/C=C(/C)CF (gas phase, atoms numbered as in the SMILES, hydrogens last)

bond,length (Å)
C1=C2,1.339
C2-C3,1.453
C3=C4,1.344
C4-C5,1.498
C4-C6,1.494
C6-F7,1.394
C1-H8,1.080
C1-H9,1.082
C2-H10,1.082
C3-H11,1.086
C5-H12,1.092
C5-H13,1.089
C5-H14,1.087
C6-H15,1.086
C6-H16,1.092

angle,value (degrees)
C1-C2-C3,122.6
C2-C3-C4,127.5
C3-C4-C5,121.8
C3-C4-C6,123.3
C5-C4-C6,114.9
C4-C6-F7,109.8